Isomers, computed (isolated molecules, 298.15 K):

C5H10OSSi (±0.4 kcal/mol)

isomer,ΔH relative to the lowest isomer listed (kcal/mol)
C[S@@](=O)C1=C[C@@H]([SiH3])C1,3.0
C[S@@](=O)[C@@H]1C=C([SiH3])C1,0.0

C6H10N2OS (±0.5 kcal/mol)

isomer,ΔH relative to the lowest isomer listed (kcal/mol)
C#CCNC(=S)NCCO,43.1
CS[C@@H]1CN(C#N)CCO1,27.0
CSCC(=N)OCCC#N,11.8
CSc1nccn1CCO,7.7
CCCCOc1ncns1,5.5
CN(CS)C(=O)CCC#N,0.0

C5H8FNO3 (±0.5 kcal/mol)

isomer,ΔH relative to the lowest isomer listed (kcal/mol)
O=[N+]([O-])[C@@H]1CCC[C@@H](F)O1,89.5
CC(=O)OC[C@@H](CF)N=O,79.6
CC(=O)O[C@@H](CCF)N=O,76.0
O=C(CCO)O/N=C\CF,70.9
N=C(CF)OCCC(=O)O,25.7
COC(=O)CN(C=O)CF,25.2
CN(CC(=O)O)C(=O)CF,20.3
CC(=O)OCN(C=O)CF,19.9
CC(=O)NCOC(=O)CF,17.7
CC(=O)OCC(=O)NCF,14.8
CC(=O)OCNC(=O)CF,13.9
CC(=O)N[C@@H](F)CC(=O)O,0.0

CH5BO3 (±0.2 kcal/mol)

isomer,ΔH relative to the lowest isomer listed (kcal/mol)
OCB(O)O,26.9
COB(O)O,0.0

C5H8FNO2S (±0.2 kcal/mol)

isomer,ΔH relative to the lowest isomer listed (kcal/mol)
CS(=O)(=O)/C=C\C=N/CF,8.1
CS(=O)(=O)/C=C/C=N\CF,4.9
CS(=O)(=O)/C=C\C=N\CF,2.6
CS(=O)(=O)/C=C/C=N/CF,0.0

C7H13NO2 (±0.2 kcal/mol)

isomer,ΔH relative to the lowest isomer listed (kcal/mol)
C/N=C(/CCO)C[C@@H]1CO1,0.1
C/N=C(\CCO)C[C@@H]1CO1,0.0

C6H9F2NO (±0.5 kcal/mol)

isomer,ΔH relative to the lowest isomer listed (kcal/mol)
C/N=C(\C[C@@H]1CO1)C(F)F,6.4
C=C[C@@H](O/C=C\N)C(F)F,0.0

C5H5Cl (±0.16 kcal/mol)

isomer,ΔH relative to the lowest isomer listed (kcal/mol)
C#C[C@@H]1C[C@@H]1Cl,1.2
C#C[C@@H]1C[C@H]1Cl,0.0